# Reaction enthalpies from bond strengths (calculated, isolated molecules, 298.15 K, bond dissociation enthalpies in kJ/mol, from a machine-learned potential, ±2 kJ/mol)

CC(C)(C)c1cncnc1 + [H][H] -> C + CC(C)c1cncnc1
Broken: C-C in CC(C)(C)c1cncnc1 319.4, H-H in [H][H] 435.4
Formed: C-H in C 438.0, C-H in CC(C)c1cncnc1 364.3
ΔH = 754.8 - 802.3 = -47.5 kJ/mol